Bonds broken and formed (calculated, gas phase, 298.15 K, bond dissociation enthalpies in kJ/mol, ±1.8 kJ/mol):

CC=CCCO + Cl (hydrogen chloride) -> OCCC=CCl + C (methane); broken C-C in CC=CCCO 426, Cl-H in Cl (hydrogen chloride) 431; formed C-Cl in OCCC=CCl 398, C-H in C (methane) 438; ΔH 857 - 836 = 21 kJ/mol

CC=COO + [H][H] (hydrogen) -> C=COO + C (methane); broken C-C in CC=COO 432, H-H in [H][H] (hydrogen) 435; formed C-H in C=COO 478, C-H in C (methane) 438; ΔH 867 - 916 = -49 kJ/mol